**Calculated proton affinities (isolated molecules, 298.15 K, machine-learned potential, ±0.5 kcal/mol)**

CC(=O)OC1CC(=O)N1

ion formed: atom | proton affinity (kcal/mol)
CC(=O)OC1CC(=[OH+])N1: O | 202.0
CC(=[OH+])OC1CC(=O)N1: O | 192.6

CC(C)(C)C1CC(=O)N1

CC(C)(C)C1CC(=[OH+])N1: O | 210.5

CC(C)(C)C1CNC1=O

CC(C)(C)C1CNC1=[OH+]: O | 210.2

CC(C)C1C(=O)NC1F

CC(C)C1C(=[OH+])NC1F: O | 200.9

CC(C)C1CC(=O)N1

CC(C)C1CC(=[OH+])N1: O | 209.8

CC1C(=O)NC1C(N)=O

CC1C(=O)NC1C(N)=[OH+]: O | 206.5
CC1C(=[OH+])NC1C(N)=O: O | 205.6

CC1C(=O)NC1CCl

CC1C(=[OH+])NC1CCl: O | 205.5

CC1C(=O)NC1CF

CC1C(=[OH+])NC1CF: O | 206.6